# Computed bond strengths (gas phase, 298.15 K, ±2 kJ/mol)

## FC(F)(F)c1cc(S)no1

bond  radicals formed                              bond dissociation enthalpy (kJ/mol)
C-F   [F] (fluorine atom) + F[C](F)c1cc(S)no1      494
C-C   F[C](F)F + Sc1c[c]on1                        465
C-S   FC(F)(F)c1c[c]no1 + [SH] (sulfanyl radical)  387
C-H   FC(F)(F)c1[c]c(S)no1 + [H] (hydrogen atom)   515
S-H   FC(F)(F)c1cc([S])no1 + [H] (hydrogen atom)   357

## FC(F)(F)c1ccc(-c2cc(C3CC3)no2)cc1

bond  radicals formed                                             bond dissociation enthalpy (kJ/mol)
C-F   [F] (fluorine atom) + F[C](F)c1ccc(-c2cc(C3CC3)no2)cc1      490
C-C   F[C](F)F + [c]1ccc(-c2cc(C3CC3)no2)cc1                      462
C-C   FC(F)(F)c1cc[c]cc1 + [c]1cc(C2CC2)no1                       526
C-C   FC(F)(F)c1ccc(-c2c[c]no2)cc1 + [CH]1CC1                     499
C-H   FC(F)(F)c1[c]cc(-c2cc(C3CC3)no2)cc1 + [H] (hydrogen atom)   479
C-H   FC(F)(F)c1c[c]c(-c2cc(C3CC3)no2)cc1 + [H] (hydrogen atom)   476
C-H   FC(F)(F)c1ccc(-c2[c]c(C3CC3)no2)cc1 + [H] (hydrogen atom)   504
C-H   FC(F)(F)c1ccc(-c2cc([C]3CC3)no2)cc1 + [H] (hydrogen atom)   427
C-H   FC(F)(F)c1ccc(-c2cc(C3[CH]C3)no2)cc1 + [H] (hydrogen atom)  456

## FC(F)(F)c1ccc(-c2cc(C3CC3)on2)cc1

bond  radicals formed                                             bond dissociation enthalpy (kJ/mol)
C-F   [F] (fluorine atom) + F[C](F)c1ccc(-c2cc(C3CC3)on2)cc1      493
C-C   F[C](F)F + [c]1ccc(-c2cc(C3CC3)on2)cc1                      463
C-C   FC(F)(F)c1cc[c]cc1 + [c]1cc(C2CC2)on1                       516
C-C   FC(F)(F)c1ccc(-c2c[c]on2)cc1 + [CH]1CC1                     512
C-H   FC(F)(F)c1[c]cc(-c2cc(C3CC3)on2)cc1 + [H] (hydrogen atom)   478
C-H   FC(F)(F)c1c[c]c(-c2cc(C3CC3)on2)cc1 + [H] (hydrogen atom)   473
C-H   FC(F)(F)c1ccc(-c2[c]c(C3CC3)on2)cc1 + [H] (hydrogen atom)   506
C-H   FC(F)(F)c1ccc(-c2cc([C]3CC3)on2)cc1 + [H] (hydrogen atom)   415
C-H   FC(F)(F)c1ccc(-c2cc(C3[CH]C3)on2)cc1 + [H] (hydrogen atom)  459

## FC(F)(F)c1ccc(-c2ccno2)cc1

bond  radicals formed                                     bond dissociation enthalpy (kJ/mol)
C-F   [F] (fluorine atom) + F[C](F)c1ccc(-c2ccno2)cc1     490
C-C   F[C](F)F + [c]1ccc(-c2ccno2)cc1                     461
C-C   FC(F)(F)c1cc[c]cc1 + [c]1ccno1                      528
C-H   FC(F)(F)c1[c]cc(-c2ccno2)cc1 + [H] (hydrogen atom)  479
C-H   FC(F)(F)c1c[c]c(-c2ccno2)cc1 + [H] (hydrogen atom)  480
C-H   FC(F)(F)c1ccc(-c2[c]cno2)cc1 + [H] (hydrogen atom)  507
C-H   FC(F)(F)c1ccc(-c2c[c]no2)cc1 + [H] (hydrogen atom)  491

## FCc1cc(F)no1

bond  radicals formed                        bond dissociation enthalpy (kJ/mol)
C-F   [F] (fluorine atom) + [CH2]c1cc(F)no1  402
C-C   [CH2]F + Fc1c[c]on1                    459
C-F   FCc1c[c]no1 + [F] (fluorine atom)      532
C-H   F[CH]c1cc(F)no1 + [H] (hydrogen atom)  370
C-H   FCc1[c]c(F)no1 + [H] (hydrogen atom)   518

## FCc1ccno1

bond  radicals formed                     bond dissociation enthalpy (kJ/mol)
C-F   [F] (fluorine atom) + [CH2]c1ccno1  403
C-C   [CH2]F + [c]1ccno1                  459
C-H   F[CH]c1ccno1 + [H] (hydrogen atom)  369
C-H   FCc1[c]cno1 + [H] (hydrogen atom)   512
C-H   FCc1c[c]no1 + [H] (hydrogen atom)   489